Calculated geometry (gas phase, Å, at the energy minimum)

24
C10H11FO2
H -0.7284 2.3620 -3.6415
H -0.2833 0.6049 -3.5603
C -2.2760 -1.6103 1.8592
H 2.1189 0.2823 1.7434
H 0.7867 1.9230 0.3149
O 0.4182 1.8516 -2.0876
C 0.0402 1.6309 -3.4163
H -3.2507 -2.0013 2.1140
C 0.2544 -0.6035 1.2033
C 1.5978 -0.0292 0.8378
C 1.4749 1.1805 -0.0861
F 1.1102 1.8610 -4.2345
C -0.4989 -0.0277 2.2276
C -1.7545 -0.5250 2.5556
C 1.0246 0.7978 -1.4677
H 2.4424 1.6742 -0.2065
H 2.2081 -0.7874 0.3494
H -1.9324 -3.0366 0.2931
O 1.1813 -0.2702 -1.9892
H -2.3220 -0.0703 3.3554
H 0.2947 -2.1378 -0.2901
H -0.0945 0.8135 2.7777
C -0.2776 -1.6909 0.5113
C -1.5342 -2.1915 0.8373

Structure: O=C(CCc1ccccc1)OCF